# Computed isomers (gas phase, 298.15 K)

## C13H22N4 (±3 kJ/mol)

isomer: enthalpy above the lowest of these (kJ/mol)
CCN1CCCCC[C@H]1CNc1ccncn1: 0
c1cn(CN[C@H]2CC[C@@H]3CCCCC[C@@H]32)nn1: 65
C=C[C@H](NC1CCCCCCC1)n1cncn1: 84
CC(C)C[C@H](C)Cc1nnnc2c1CCNC2: 110

## C11H12BN5O3 (±1.3 kJ/mol)

O/N=C/c1ncnc(B(O)OCNc2ccccc2)n1: 0
O/N=C\c1ncnc(B(O)OCNc2ccccc2)n1: 6

## C11H12N2O4S (±3 kJ/mol)

CS(=O)(=O)[C@H]1C(=O)NC(=O)[C@@H]1c1ccc(N)cc1: 0
CC(=O)NCSC(=O)Cc1ccc([N+](=O)[O-])cc1: 271
COC(=O)c1cccc2c1NCC[C@H]([N+](=O)[O-])S2: 326

## C10H10F3NO2 (±3 kJ/mol)

O=C(CC(F)(F)F)Nc1cccc(CO)c1: 0
C/N=C(\COc1ccccc1)OC(F)(F)F: 131

## C12H12O2S (±1 kJ/mol)

C#CCc1cccc(/C=C/S(C)(=O)=O)c1: 0
C#CCc1cccc(/C=C\S(C)(=O)=O)c1: 16

## C19H31NO2S (±1.4 kJ/mol)

C1CC[C@H]2O[C@@H]3CS[C@H](C[C@]45CCC[C@H]4CNCO5)C[C@@H]3[C@H]2C1: 0
C1CC[C@H]2O[C@H]3CS[C@H](C[C@@]45CCC[C@H]4CNCO5)C[C@@H]3[C@H]2C1: 28
C1CC[C@H]2O[C@H]3CS[C@H](C[C@@]45CCC[C@H]4CNCO5)C[C@H]3[C@H]2C1: 29
C1CC[C@H]2O[C@H]3CS[C@@H](C[C@@]45CCC[C@H]4CNCO5)C[C@H]3[C@@H]2C1: 46

## C6H8N2O2 (±1.9 kJ/mol)

COC(=O)c1cncn1C: 0
C[C@H](C=O)Oc1c[nH]cn1: 76
N#C[C@]1(/C=N/O)CCOC1: 244

## C9H17NO3 (±2 kJ/mol)

CC(=O)O[C@H](CC(N)=O)C(C)(C)C: 0
CC(=O)O[C@H](CC(C)(C)C)C(N)=O: 15
CC(C)(C)CC(=O)C[C@H](O)C(N)=O: 42
CO[C@H]1CC[C@H](O)C[C@H]1NC(C)=O: 99
CO[C@](O)(CNC(C)=O)C1CCC1: 175
C=C(C)CC(NC(C)=O)(OC)OC: 191
C=CCCC(NC(C)=O)(OC)OC: 202
C=C(C)C(CNC(C)=O)(OC)OC: 204
C=C[C@H](OC(=O)CCCO)N(C)C: 206
COC(CC1CC1)(NC(C)=O)OC: 224
C=C[C@H](COC)OC(=O)CN(C)C: 284
CN(C)[C@H]1CCC[C@H](C(=O)OO)C1: 352